Computed electron affinities of radicals (isolated molecules, 298.15 K, machine-learned potential, ±0.8 kcal/mol)

radical: anion; electron affinity (kcal/mol)
- NS(=O)(=O)[C]1CCCCCC1NC(=O)c1ccc2cn[nH]c2c1: NS(=O)(=O)[C-]1CCCCCC1NC(=O)c1ccc2cn[nH]c2c1; 53.0
- [CH2]C(=O)Oc1cccc(CCBr)c1: [CH2-]C(=O)Oc1cccc(CCBr)c1; 54.2
- NS(=O)(=O)C1CCCCCC1NC(=O)c1ccc2c(c1)[N]N=C2: NS(=O)(=O)C1CCCCCC1NC(=O)c1ccc2cn[n-]c2c1; 78.2
- NS(=O)(=O)C1CCCCCC1[N]C(=O)c1ccc2cn[nH]c2c1: NS(=O)(=O)C1CCCCCC1[N-]C(=O)c1ccc2cn[nH]c2c1; 86.6
- [NH]S(=O)(=O)C1CCCCCC1NC(=O)c1ccc2cn[nH]c2c1: [NH-]S(=O)(=O)C1CCCCCC1NC(=O)c1ccc2cn[nH]c2c1; 87.9